**Enthalpies of isomers, calculated (isolated molecules, 298.15 K, ±0.011 eV)**

C9H13F

isomer: enthalpy above the lowest of these (eV)
C=CC[C@@H]1C=CCC[C@@H]1F: 0.038
C=CC[C@@H]1C=CCC[C@H]1F: 0.000

C7H13NOS

C=C[C@@H](S)O/C=C\N(C)C: 0.031
C=C[C@@H](S)O/C=C/N(C)C: 0.000

C11H14O

CCc1cccc(/C=C\CO)c1: 0.087
CCc1cccc(/C=C/CO)c1: 0.000

C12H16N2O4S2

O=S(=O)(N[C@@H]1CCOC1)[C@@H]1CC[C@@H]2Oc3nscc3[C@H]21: 0.685
O=S(=O)(N[C@@H]1CCOC1)[C@@H]1CC[C@@H]2Oc3nscc3[C@@H]21: 0.004
O=S(=O)(N[C@@H]1CCOC1)[C@H]1CC[C@@H]2Oc3nscc3[C@@H]21: 0.000

C20H27N3O

CC(C)(C)[C@@H]1CCOC[C@@]1(/C=C\c1cccnc1)Nc1ccc[nH]1: 0.191
CC(C)(C)[C@@H]1CCOC[C@]1(/C=C\c1cccnc1)Nc1ccc[nH]1: 0.152
CC(C)(C)[C@@H]1CCOC[C@]1(/C=C/c1cccnc1)Nc1ccc[nH]1: 0.006
CC(C)(C)[C@@H]1CCOC[C@@]1(/C=C/c1cccnc1)Nc1ccc[nH]1: 0.000

C11H14N2O4

NC/C(=N\O)[C@H]1C[C@H](C(=O)Oc2ccoc2)C1: 0.024
NC/C(=N/O)[C@H]1C[C@H](C(=O)Oc2ccoc2)C1: 0.014
NC/C(=N\O)[C@H]1C[C@@H](C(=O)Oc2ccoc2)C1: 0.005
NC/C(=N/O)[C@H]1C[C@@H](C(=O)Oc2ccoc2)C1: 0.000